## Geometry and vibrations, calculated (gas phase, Å, at the energy minimum)

### CC(=O)OC/C=C\C(=O)CC(C)C, C10H16O3

29
C10H16O3
C -4.23 1.59 3.63
C -3.17 0.91 2.82
O -2.59 -0.10 3.12
O -2.92 1.59 1.68
C -1.94 1.00 0.82
C -0.56 1.20 1.37
C 0.58 0.83 0.78
C 0.64 0.16 -0.54
O -0.37 -0.07 -1.18
C 2.02 -0.18 -1.06
C 2.04 -1.01 -2.33
C 3.44 -1.02 -2.92
C 1.55 -2.43 -2.07
H -4.41 1.02 4.53
H -5.14 1.66 3.05
H -3.91 2.60 3.88
H -2.06 1.50 -0.14
H -2.16 -0.06 0.68
H -0.51 1.68 2.33
H 1.52 1.03 1.28
H 2.53 0.78 -1.21
H 2.57 -0.68 -0.26
H 1.36 -0.54 -3.04
H 3.47 -1.61 -3.84
H 4.15 -1.47 -2.22
H 3.79 -0.02 -3.15
H 1.54 -3.01 -2.99
H 0.54 -2.43 -1.66
H 2.21 -2.93 -1.36

Vibrational wavenumbers, cm⁻¹: 11, 41, 47, 64, 75, 89, 110, 118, 192, 229, 258, 265, 291, 338, 344, 350, 380, 421, 446, 544, 566, 614, 667, 693, 760, 849, 857, 892, 907, 934, 976, 978, 987, 1002, 1047, 1059, 1074, 1088, 1090, 1124, 1181, 1208, 1238, 1256, 1273, 1298, 1321, 1369, 1374, 1404, 1406, 1413, 1422, 1449, 1453, 1460, 1481, 1488, 1495, 1501, 1512, 1521, 1668, 1741, 1799, 3008, 3025, 3028, 3042, 3057, 3067, 3093, 3096, 3103, 3111, 3131, 3142, 3149, 3167, 3182, 3187
Zero-point energy: 154.5 kcal/mol
Entropy at 298.15 K (vibrations below 60 cm^-1 counted as 60): 522.6 J/(mol K)
Rotational constants (GHz): 2.676, 0.254, 0.249

### N[C@H](F)CB(O)O, C2H7BFNO2

14
C2H7BFNO2
N -1.51 -0.53 -0.65
C -0.69 0.63 -0.80
F -0.74 1.10 -2.13
C 0.75 0.35 -0.44
B 0.95 -0.17 1.05
O 2.15 0.07 1.65
O -0.01 -0.85 1.72
H -2.47 -0.32 -0.88
H -1.19 -1.27 -1.27
H -1.11 1.43 -0.20
H 1.34 1.24 -0.61
H 1.13 -0.41 -1.13
H 2.18 -0.31 2.53
H -0.79 -0.96 1.15

Vibrational wavenumbers, cm⁻¹: 89, 115, 196, 323, 338, 405, 445, 470, 528, 554, 627, 807, 830, 855, 907, 978, 994, 1039, 1092, 1144, 1193, 1247, 1316, 1379, 1400, 1446, 1463, 1468, 1670, 3027, 3085, 3115, 3510, 3601, 3637, 3853
Zero-point energy: 70.3 kcal/mol
Entropy at 298.15 K (vibrations below 60 cm^-1 counted as 60): 354.5 J/(mol K)
Rotational constants (GHz): 5.087, 1.526, 1.221

### C=C[C@H](O)O/C=C\N, C5H9NO2

17
C5H9NO2
C -0.27 -1.66 2.67
C -0.41 -1.37 1.38
C 0.61 -0.61 0.59
O 1.55 0.07 1.37
O -0.12 0.27 -0.24
C 0.64 0.89 -1.21
C 0.04 1.37 -2.30
N -1.32 1.20 -2.58
H 0.62 -1.36 3.22
H -1.02 -2.22 3.21
H -1.28 -1.69 0.83
H 1.20 -1.28 -0.04
H 1.05 0.64 1.97
H 1.70 0.99 -1.02
H 0.62 1.88 -3.04
H -1.86 0.93 -1.76
H -1.74 1.98 -3.05

Vibrational wavenumbers, cm⁻¹: 27, 88, 90, 167, 241, 294, 312, 374, 408, 518, 543, 574, 672, 702, 723, 768, 890, 946, 963, 1009, 1021, 1026, 1084, 1128, 1163, 1215, 1301, 1312, 1315, 1363, 1421, 1443, 1461, 1650, 1697, 1746, 3044, 3156, 3187, 3216, 3238, 3250, 3557, 3662, 3800
Zero-point energy: 88.3 kcal/mol
Entropy at 298.15 K (vibrations below 60 cm^-1 counted as 60): 391.4 J/(mol K)
Rotational constants (GHz): 5.067, 1.012, 0.870

### C[C@H]1CCC[C@H](S(C)(=O)=O)[C@@H]2[C@@H]1C[C@@H]2O[C@H]1CC[C@H]2OCC[C@@H]21, C18H30O4S

53
C18H30O4S
C 2.18 1.98 -3.03
C 2.46 0.79 -2.12
C 3.85 0.90 -1.50
C 4.22 -0.17 -0.46
C 3.53 -0.01 0.90
C 2.15 -0.68 1.03
S 2.38 -2.35 1.64
C 0.74 -2.93 1.96
O 2.94 -3.16 0.59
O 3.06 -2.28 2.91
C 1.38 -0.67 -0.27
C 1.39 0.66 -1.06
C -0.08 0.37 -1.47
C -0.17 -0.64 -0.29
O -0.66 -0.08 0.91
C -2.05 -0.25 1.09
C -2.43 0.29 2.49
C -3.78 1.05 2.35
C -4.24 0.55 0.99
O -5.16 1.29 0.22
C -4.91 0.88 -1.14
C -3.53 0.15 -1.18
C -2.97 0.54 0.17
H 1.21 1.90 -3.51
H 2.94 2.06 -3.81
H 2.20 2.91 -2.46
H 2.43 -0.12 -2.73
H 3.94 1.89 -1.02
H 4.59 0.88 -2.30
H 5.30 -0.08 -0.29
H 4.06 -1.17 -0.86
H 4.17 -0.40 1.69
H 3.39 1.05 1.11
H 1.58 -0.19 1.82
H 0.20 -3.03 1.02
H 0.24 -2.24 2.63
H 0.87 -3.91 2.42
H 1.72 -1.47 -0.92
H 1.42 1.51 -0.38
H -0.78 1.20 -1.46
H -0.13 -0.15 -2.43
H -0.68 -1.58 -0.49
H -2.28 -1.32 1.00
H -2.51 -0.53 3.21
H -1.64 0.94 2.84
H -3.62 2.13 2.30
H -4.48 0.84 3.16
H -4.59 -0.48 1.11
H -5.72 0.22 -1.47
H -4.92 1.78 -1.75
H -2.94 0.47 -2.03
H -3.67 -0.93 -1.24
H -2.60 1.57 0.14

Vibrational wavenumbers, cm⁻¹: 22, 28, 36, 54, 55, 81, 86, 99, 127, 157, 176, 180, 186, 204, 218, 231, 252, 259, 274, 286, 296, 313, 337, 355, 397, 411, 427, 450, 477, 491, 503, 520, 530, 565, 570, 603, 632, 689, 708, 722, 770, 786, 822, 831, 834, 860, 884, 899, 915, 933, 939, 946, 957, 961, 968, 973, 977, 993, 996, 1010, 1016, 1038, 1045, 1059, 1088, 1101, 1108, 1110, 1126, 1129, 1138, 1143, 1165, 1172, 1178, 1183, 1189, 1202, 1206, 1217, 1226, 1238, 1240, 1253, 1254, 1264, 1280, 1281, 1287, 1290, 1296, 1302, 1314, 1319, 1325, 1337, 1340, 1349, 1356, 1358, 1366, 1376, 1390, 1393, 1395, 1399, 1401, 1412, 1418, 1423, 1438, 1455, 1463, 1475, 1486, 1491, 1500, 1503, 1503, 1505, 1508, 1517, 1531, 2927, 2971, 2988, 3003, 3013, 3024, 3026, 3033, 3042, 3042, 3045, 3053, 3057, 3059, 3062, 3062, 3067, 3074, 3080, 3089, 3093, 3099, 3099, 3108, 3115, 3125, 3132, 3134, 3167, 3179
Zero-point energy: 293.2 kcal/mol
Entropy at 298.15 K (vibrations below 60 cm^-1 counted as 60): 654.6 J/(mol K)
Rotational constants (GHz): 0.362, 0.148, 0.116

### C[C@H]1CCC[C@@H](S(C)(=O)=O)[C@H]2[C@H]1C[C@H]2O[C@@H]1CC[C@@H]2OCC[C@H]12, C18H30O4S

53
C18H30O4S
C -2.77 -2.65 -2.07
C -2.76 -1.13 -2.20
C -3.98 -0.51 -1.49
C -3.94 -0.51 0.04
C -3.00 0.53 0.66
C -1.54 0.09 0.87
S -1.31 -0.80 2.40
C -1.56 0.40 3.67
O 0.07 -1.21 2.47
O -2.34 -1.80 2.53
C -1.01 -0.80 -0.25
C -1.49 -0.47 -1.69
C -0.08 -0.89 -2.18
C 0.45 -0.66 -0.76
O 0.94 0.67 -0.66
C 1.81 0.87 0.44
C 2.11 2.36 0.59
C 3.33 2.36 1.50
C 4.18 1.21 0.96
O 5.00 1.71 -0.09
C 5.12 0.66 -1.04
C 3.71 0.10 -1.14
C 3.20 0.21 0.30
H -1.90 -3.10 -2.54
H -3.66 -3.05 -2.55
H -2.79 -2.97 -1.02
H -2.85 -0.89 -3.26
H -4.87 -1.05 -1.82
H -4.10 0.52 -1.83
H -4.95 -0.28 0.39
H -3.71 -1.50 0.43
H -2.98 1.41 0.03
H -3.41 0.85 1.62
H -0.90 0.97 0.95
H -1.36 -0.12 4.60
H -2.58 0.76 3.65
H -0.84 1.21 3.54
H -1.20 -1.85 -0.04
H -1.57 0.61 -1.79
H 0.38 -0.29 -2.96
H -0.03 -1.95 -2.45
H 1.17 -1.37 -0.36
H 1.34 0.49 1.35
H 1.26 2.92 0.98
H 2.36 2.77 -0.39
H 3.88 3.29 1.50
H 3.03 2.13 2.53
H 4.81 0.75 1.72
H 5.50 1.08 -1.96
H 5.82 -0.10 -0.67
H 3.11 0.72 -1.80
H 3.68 -0.92 -1.52
H 3.22 -0.76 0.80

Vibrational wavenumbers, cm⁻¹: 20, 26, 37, 44, 67, 73, 107, 120, 151, 157, 187, 197, 199, 210, 226, 234, 256, 273, 285, 297, 307, 334, 348, 372, 382, 414, 425, 482, 489, 510, 520, 557, 562, 577, 605, 619, 627, 709, 711, 772, 773, 796, 803, 826, 839, 856, 881, 889, 902, 906, 936, 946, 949, 960, 966, 968, 969, 977, 988, 1010, 1013, 1023, 1035, 1043, 1053, 1084, 1094, 1104, 1114, 1119, 1135, 1145, 1148, 1154, 1159, 1173, 1186, 1192, 1210, 1219, 1223, 1228, 1236, 1252, 1256, 1260, 1267, 1276, 1298, 1303, 1310, 1314, 1316, 1334, 1335, 1341, 1347, 1349, 1355, 1372, 1375, 1376, 1380, 1383, 1386, 1390, 1399, 1402, 1411, 1426, 1431, 1460, 1464, 1479, 1483, 1486, 1496, 1498, 1500, 1506, 1512, 1514, 1525, 2991, 3005, 3018, 3026, 3033, 3034, 3038, 3041, 3047, 3050, 3052, 3055, 3061, 3062, 3065, 3067, 3068, 3078, 3080, 3086, 3099, 3107, 3110, 3114, 3116, 3121, 3124, 3136, 3165, 3178
Zero-point energy: 293.8 kcal/mol
Entropy at 298.15 K (vibrations below 60 cm^-1 counted as 60): 642.5 J/(mol K)
Rotational constants (GHz): 0.399, 0.159, 0.130